Vibrations (computed, isolated molecules, harmonic)

OCC[C@@H]1C[C@@H]1/C=C\[SiH3], C7H14OSi:

Vibrational wavenumbers, cm⁻¹: 31, 52, 57, 122, 136, 168, 206, 268, 338, 364, 369, 466, 482, 526, 652, 674, 732, 747, 776, 848, 867, 899, 913, 950, 964, 970, 988, 1009, 1020, 1048, 1064, 1110, 1130, 1135, 1168, 1222, 1237, 1259, 1270, 1343, 1358, 1379, 1423, 1432, 1439, 1481, 1499, 1520, 1643, 2234, 2240, 2262, 2998, 3032, 3084, 3099, 3133, 3139, 3143, 3154, 3160, 3234, 3818
Zero-point energy: 505.3 kJ/mol
Entropy at 298.15 K (vibrations below 60 cm^-1 counted as 60): 440.0 J/(mol K)
Rotational constants (GHz): 1.901, 0.819, 0.652

OCC[C@@H]1C[C@H]1/C=C/[SiH3], C7H14OSi:

Vibrational wavenumbers, cm⁻¹: 42, 74, 98, 116, 141, 167, 207, 257, 326, 358, 367, 397, 417, 520, 646, 652, 776, 795, 826, 858, 879, 906, 926, 948, 955, 977, 993, 1014, 1022, 1061, 1088, 1100, 1124, 1157, 1170, 1224, 1236, 1247, 1275, 1328, 1342, 1372, 1388, 1427, 1445, 1480, 1501, 1518, 1658, 2243, 2246, 2249, 3005, 3028, 3076, 3105, 3111, 3121, 3135, 3142, 3164, 3233, 3822
Zero-point energy: 505.3 kJ/mol
Entropy at 298.15 K (vibrations below 60 cm^-1 counted as 60): 438.0 J/(mol K)
Rotational constants (GHz): 2.241, 0.606, 0.505

OCC/C=C/[C@@H]1C[C@@H]1CCO, C9H16O2:

Vibrational wavenumbers, cm⁻¹: 36, 76, 92, 117, 127, 158, 193, 228, 276, 292, 319, 354, 411, 433, 470, 518, 549, 630, 762, 818, 837, 856, 874, 899, 927, 931, 986, 991, 1006, 1040, 1045, 1062, 1099, 1110, 1123, 1132, 1180, 1185, 1220, 1227, 1235, 1246, 1270, 1297, 1322, 1333, 1353, 1356, 1394, 1417, 1429, 1442, 1461, 1480, 1483, 1503, 1516, 1527, 1722, 2993, 3008, 3032, 3036, 3056, 3086, 3092, 3093, 3129, 3134, 3139, 3142, 3165, 3227, 3715, 3845
Zero-point energy: 629.7 kJ/mol
Entropy at 298.15 K (vibrations below 60 cm^-1 counted as 60): 455.0 J/(mol K)
Rotational constants (GHz): 1.465, 0.753, 0.542

OCC/C=C/[C@@H]1C[C@H]1CCO, C9H16O2:

Vibrational wavenumbers, cm⁻¹: 23, 35, 70, 79, 132, 141, 195, 207, 261, 302, 311, 350, 389, 418, 428, 458, 521, 534, 781, 816, 856, 862, 881, 908, 925, 937, 983, 990, 1009, 1025, 1056, 1085, 1094, 1109, 1111, 1126, 1178, 1193, 1218, 1219, 1228, 1247, 1263, 1292, 1318, 1328, 1346, 1357, 1381, 1398, 1434, 1451, 1459, 1480, 1481, 1507, 1521, 1528, 1720, 3001, 3002, 3027, 3035, 3047, 3076, 3088, 3103, 3120, 3132, 3136, 3139, 3172, 3228, 3778, 3854
Zero-point energy: 627.4 kJ/mol
Entropy at 298.15 K (vibrations below 60 cm^-1 counted as 60): 468.4 J/(mol K)
Rotational constants (GHz): 1.545, 0.574, 0.455

OCC/C=C\[C@@H]1C[C@@H]1CCO, C9H16O2:

Vibrational wavenumbers, cm⁻¹: 21, 42, 55, 100, 112, 147, 219, 231, 261, 307, 344, 375, 384, 413, 461, 508, 578, 604, 772, 787, 824, 852, 865, 880, 912, 942, 961, 990, 1005, 1011, 1064, 1070, 1085, 1096, 1106, 1140, 1163, 1179, 1209, 1222, 1244, 1246, 1267, 1294, 1340, 1348, 1364, 1382, 1382, 1427, 1431, 1434, 1465, 1482, 1492, 1501, 1519, 1521, 1701, 3002, 3008, 3036, 3048, 3090, 3101, 3106, 3108, 3133, 3138, 3144, 3165, 3192, 3228, 3795, 3831
Zero-point energy: 629.6 kJ/mol
Entropy at 298.15 K (vibrations below 60 cm^-1 counted as 60): 463.6 J/(mol K)
Rotational constants (GHz): 2.952, 0.412, 0.385

OCC/C=C/[C@@H]1C[C@@H]1Cl, C7H11ClO:

Vibrational wavenumbers, cm⁻¹: 17, 65, 98, 133, 184, 259, 279, 340, 395, 419, 437, 493, 551, 675, 822, 828, 849, 872, 925, 940, 992, 1001, 1029, 1068, 1090, 1097, 1123, 1127, 1183, 1210, 1219, 1242, 1299, 1323, 1334, 1354, 1380, 1418, 1428, 1481, 1488, 1520, 1718, 3003, 3043, 3096, 3106, 3135, 3147, 3154, 3166, 3206, 3243, 3792
Zero-point energy: 441.4 kJ/mol
Entropy at 298.15 K (vibrations below 60 cm^-1 counted as 60): 414.7 J/(mol K)
Rotational constants (GHz): 2.196, 0.731, 0.580